## Calculated bond dissociation enthalpy by substituent (isolated molecules, 298.15 K, machine-learned potential, ±0.02 eV)

| substituent | molecule | product | bond dissociation enthalpy (eV) |
| --- | --- | --- | --- |
| tert-butyl | CC1CCN(C(C)(C)C)C(=O)C1 | CC1C[CH]N(C(C)(C)C)C(=O)C1 + [H] | 3.919 |
| mercapto | CC1CCN(S)C(=O)C1 | CC1C[CH]N(S)C(=O)C1 + [H] | 3.986 |
| nitro | CC1CCN([N+](=O)[O-])C(=O)C1 | CC1C[CH]N([N+](=O)[O-])C(=O)C1 + [H] | 4.137 |
| hydroxy | CC1CCN(O)C(=O)C1 | CC1C[CH]N(O)C(=O)C1 + [H] | 3.969 |
| amino | CC1CCN(N)C(=O)C1 | CC1C[CH]N(N)C(=O)C1 + [H] | 3.965 |
| carbamoyl | CC1CCN(C(N)=O)C(=O)C1 | CC1C[CH]N(C(N)=O)C(=O)C1 + [H] | 4.073 |
| acetyl | CC(=O)N1CCC(C)CC1=O | CC(=O)N1[CH]CC(C)CC1=O + [H] | 4.077 |
| acetoxy | CC(=O)ON1CCC(C)CC1=O | CC(=O)ON1[CH]CC(C)CC1=O + [H] | 4.059 |
| hydroxymethyl | CC1CCN(CO)C(=O)C1 | CC1C[CH]N(CO)C(=O)C1 + [H] | 3.965 |
| H | CC1CCNC(=O)C1 | CC1C[CH]NC(=O)C1 + [H] | 3.944 |
| methylsulfonyl | CC1CCN(S(C)(=O)=O)C(=O)C1 | CC1C[CH]N(S(C)(=O)=O)C(=O)C1 + [H] | 4.078 |
| cyclopropyl | CC1CCN(C2CC2)C(=O)C1 | CC1C[CH]N(C2CC2)C(=O)C1 + [H] | 3.964 |
| trifluoromethyl | CC1CCN(C(F)(F)F)C(=O)C1 | CC1C[CH]N(C(F)(F)F)C(=O)C1 + [H] | 4.068 |
| fluoro | CC1CCN(F)C(=O)C1 | CC1C[CH]N(F)C(=O)C1 + [H] | 4.104 |
| carboxy | CC1CCN(C(=O)O)C(=O)C1 | CC1C[CH]N(C(=O)O)C(=O)C1 + [H] | 4.094 |
| bromo | CC1CCN(Br)C(=O)C1 | CC1C[CH]N(Br)C(=O)C1 + [H] | 4.023 |
| methyl | CC1CCN(C)C(=O)C1 | CC1C[CH]N(C)C(=O)C1 + [H] | 3.938 |
| dimethylamino | CC1CCN(N(C)C)C(=O)C1 | CC1C[CH]N(N(C)C)C(=O)C1 + [H] | 3.960 |
| benzyl | CC1CCN(Cc2ccccc2)C(=O)C1 | CC1C[CH]N(Cc2ccccc2)C(=O)C1 + [H] | 3.953 |
| ethynyl | C#CN1CCC(C)CC1=O | C#CN1[CH]CC(C)CC1=O + [H] | 4.046 |